# Bond strengths, computed (isolated molecules, 298.15 K, machine-learned potential, ±0.5 kcal/mol)

## CCC1CCC(=O)C(F)C1

| bond | radicals formed | bond dissociation enthalpy (kcal/mol) |
| --- | --- | --- |
| C-C | [CH3] + [CH2]C1CCC(=O)C(F)C1 | 89.6 |
| C-C | [CH2]C + O=C1CC[CH]CC1F | 88.4 |
| C-F | CCC1C[CH]C(=O)CC1 + [F] | 103.0 |
| C-H | [CH2]CC1CCC(=O)C(F)C1 + [H] | 101.4 |
| C-H | C[CH]C1CCC(=O)C(F)C1 + [H] | 98.8 |
| C-H | CC[C]1CCC(=O)C(F)C1 + [H] | 97.9 |
| C-H | CCC1[CH]CC(=O)C(F)C1 + [H] | 98.8 |
| C-H | CCC1C[CH]C(=O)C(F)C1 + [H] | 92.0 |
| C-H | CCC1CCC(=O)[C](F)C1 + [H] | 88.1 |
| C-H | CCC1[CH]C(F)C(=O)CC1 + [H] | 99.6 |

## C[SiH2]c1ccc(C#N)cc1

| bond | radicals formed | bond dissociation enthalpy (kcal/mol) |
| --- | --- | --- |
| C-Si | [CH3] + N#Cc1ccc([SiH2])cc1 | 88.5 |
| C-Si | C[SiH2] + N#Cc1cc[c]cc1 | 100.1 |
| C-C | C[SiH2]c1cc[c]cc1 + [C]#N | 133.3 |
| C-H | [CH2][SiH2]c1ccc(C#N)cc1 + [H] | 101.7 |
| Si-H | C[SiH]c1ccc(C#N)cc1 + [H] | 91.3 |
| C-H | C[SiH2]c1[c]cc(C#N)cc1 + [H] | 111.6 |
| C-H | C[SiH2]c1c[c]c(C#N)cc1 + [H] | 114.1 |

## N#Cc1ccc2cc(C(N)=O)oc2c1

| bond | radicals formed | bond dissociation enthalpy (kcal/mol) |
| --- | --- | --- |
| C-C | [C]#N + NC(=O)c1cc2cc[c]cc2o1 | 133.5 |
| C-C | N#Cc1ccc2c[c]oc2c1 + N[C]=O | 109.2 |
| C-N | N#Cc1ccc2cc([C]=O)oc2c1 + [NH2] | 102.1 |
| C-H | N#Cc1[c]cc2cc(C(N)=O)oc2c1 + [H] | 115.2 |
| C-H | N#Cc1c[c]c2cc(C(N)=O)oc2c1 + [H] | 114.5 |
| C-H | N#Cc1ccc2[c]c(C(N)=O)oc2c1 + [H] | 122.1 |
| N-H | N#Cc1ccc2cc(C([NH])=O)oc2c1 + [H] | 114.1 |
| C-H | N#Cc1[c]c2oc(C(N)=O)cc2cc1 + [H] | 117.0 |